**Calculated isomers (gas phase, 298.15 K)**

C8H11FO (±1.9 kJ/mol)

isomer: relative enthalpy (kJ/mol)
- C=C(/C=C/CC(C)=O)CF: 0.0
- C=C/C=C/OCC(=C)CF: 101.8
- C=CC/C=C/OCC(=C)F: 112.5

C11H16N2O2 (±3 kJ/mol)

- CC(C)(C)c1cc(C(=O)O)cc(CN)n1: 0.0
- N[C@H](Cc1ccccc1)C(=O)NCCO: 35.2
- CN(C)COC(=O)NCc1ccccc1: 62.5
- CN(C)CNC(=O)c1cccc(CO)c1: 96.7
- CN(C)c1cccc(C(=O)OCCN)c1: 97.6
- COc1cccc(C(=O)NCN(C)C)c1: 119.4
- CO/C(Cc1ccncc1)=N/CCCO: 160.2
- CCOc1c[nH]nc1C(=O)C1CCCC1: 182.5

C16H15ClN2OS (±1.3 kJ/mol)

- C#CCS[C@]1(C#N)CC[C@@](Cl)(NC(=O)c2ccccc2)C1: 0.0
- C#CCS[C@]1(C#N)CC[C@](Cl)(NC(=O)c2ccccc2)C1: 5.5

C11H13NO4S (±1.1 kJ/mol)

- CS(=O)(=O)/C=C/C(=O)OCc1ccc(N)cc1: 0.0
- CS(=O)(=O)/C=C\C(=O)OCc1ccc(N)cc1: 11.4